**Reaction enthalpies from bond strengths (computed, gas phase, 298.15 K, bond dissociation enthalpies in kcal/mol, ±0.5 kcal/mol)**

C=C(O)CC(C)C + CCl → C=C(O)CC(C)CC + Cl: ΔH -6.8 kcal/mol
  broken: C-H in C=C(O)CC(C)C 101.7, C-Cl in CCl 83.6
  formed: C-C in C=C(O)CC(C)CC 89.1, H-Cl in Cl 103.0

O=C(O)C1CCCC1O + F → O=C(O)C1CCCC1F + O: ΔH 0.5 kcal/mol
  broken: C-O in O=C(O)C1CCCC1O 95.4, F-H in F 136.3
  formed: C-F in O=C(O)C1CCCC1F 112.6, O-H in O 118.6